Computed enthalpies of isomers of C12H12Cl2O (isolated molecules, 298.15 K, ±3 kJ/mol):

{"isomer": "C=C(CCl)CO/C=C\\c1ccc(Cl)cc1", "delta_h_relative_to_the_lowest_isomer_listed_kj_per_mol": 0.0}
{"isomer": "C=C(CO/C=C\\CCl)c1ccc(Cl)cc1", "delta_h_relative_to_the_lowest_isomer_listed_kj_per_mol": 3.3}
{"isomer": "C=CO[C@@H](/C=C/CCl)c1ccc(Cl)cc1", "delta_h_relative_to_the_lowest_isomer_listed_kj_per_mol": 9.7}